Heats of reaction, computed (isolated molecules, 298.15 K, machine-learned potential, ±2 kJ/mol):

| reaction | type | ΔH (kJ/mol) | Gibbs energy of reaction (kJ/mol) |
| --- | --- | --- | --- |
| CC#CC=CC(=O)O + methane (C) → CC#CC=CC + formic acid (O=CO) | exchange of groups with methane | 38 | 29 |
| CC#CC=CC(=O)O + water (O) → CC#CC(O)CC(=O)O | addition of water to the C=C bond | -26 | 23 |
| CC#CC=CC(=O)O + hydrogen chloride (Cl) → CC#CC(Cl)CC(=O)O | addition of hydrogen chloride to the C=C bond | -34 | 10 |
| CC#CC=CC(=O)O + methane (C) → propyne (C#CC) + CC=CC(=O)O | exchange of groups with methane | 28 | 27 |
| CC#CC=CC(=O)O + chlorine (ClCl) → O=C(O)C=CC#CCCl + hydrogen chloride (Cl) | chlorination of a saturated carbon | -97 | -94 |
| CC#CC=CC(=O)O + hydrogen chloride (Cl) → CC#CCC(Cl)C(=O)O | addition of hydrogen chloride to the C=C bond | -29 | 16 |
| CC#CC=CC(=O)O + methylamine (CN) → CC#CC=CC(=O)NC + water (O) | condensation of the acid with methylamine | -28 | -27 |
| CC#CC=CC(=O)O + methanol (CO) → CC#CC=CC(=O)OC + water (O) | esterification with methanol | -21 | -16 |